Calculated heats of reaction (isolated molecules, 298.15 K, ±0.7 kcal/mol):

{"reaction": "Nc1ccc(C(F)Cl)c([N+](=O)[O-])c1 + water, O -> Nc1ccc(C(F)Cl)cc1 + nitric acid, O[N+](=O)[O-]", "reaction_enthalpy_kcal_per_mol": 26.8, "delta_g_kcal_per_mol": 24.9, "log10_k": -18.2}
{"reaction": "Nc1ccc(C(F)(Cl)Cl)cc1 + hydrogen chloride, Cl -> Nc1ccc(C(F)Cl)cc1 + chlorine, ClCl", "reaction_enthalpy_kcal_per_mol": 26.6, "delta_g_kcal_per_mol": 25.6, "log10_k": -18.8}